Proton affinities, calculated (isolated molecules, 298.15 K, ±0.5 kcal/mol)

C#CCCC(=O)CCN:

ion formed: atom, proton affinity (kcal/mol)
C#CCCC(=O)CC[NH3+]: N, 226.0

C#CCCC(=O)CCO:

C#CCCC(=[OH+])CCO: O, 206.6